Bond dissociation enthalpy by substituent, computed (isolated molecules, 298.15 K, machine-learned potential, ±0.02 eV):

| substituent | molecule | product | bond dissociation enthalpy (eV) |
| --- | --- | --- | --- |
| aminomethyl | NCCNC(=O)C(N)C1CC1 | NCC[N]C(=O)C(N)C1CC1 + [H] | 4.719 |
| tert-butyl | CC(C)(C)CNC(=O)C(N)C1CC1 | CC(C)(C)C[N]C(=O)C(N)C1CC1 + [H] | 4.721 |
| isopropyl | CC(C)CNC(=O)C(N)C1CC1 | CC(C)C[N]C(=O)C(N)C1CC1 + [H] | 4.764 |
| carboxy | NC(C(=O)NCC(=O)O)C1CC1 | NC(C(=O)[N]CC(=O)O)C1CC1 + [H] | 4.811 |
| cyano | N#CCNC(=O)C(N)C1CC1 | N#CC[N]C(=O)C(N)C1CC1 + [H] | 4.821 |

| substituent | molecule | product | bond dissociation enthalpy (eV) |
| --- | --- | --- | --- |
| nitro | O=C(CO)OC[N+](=O)[O-] | O=C([CH]O)OC[N+](=O)[O-] + [H] | 3.642 |
| methylthio | CSCOC(=O)CO | CSCOC(=O)[CH]O + [H] | 3.668 |
| methoxy | COCOC(=O)CO | COCOC(=O)[CH]O + [H] | 3.668 |
| formyl | O=CCOC(=O)CO | O=CCOC(=O)[CH]O + [H] | 3.672 |
| carboxy | O=C(O)COC(=O)CO | O=C(O)COC(=O)[CH]O + [H] | 3.673 |

| substituent | molecule | product | bond dissociation enthalpy (eV) |
| --- | --- | --- | --- |
| ethynyl | C#CC1CCN(O)CC1 | C#C[C]1CCN(O)CC1 + [H] | 3.803 |
| methoxycarbonyl | COC(=O)C1CCN(O)CC1 | COC(=O)[C]1CCN(O)CC1 + [H] | 3.963 |
| mercapto | ON1CCC(S)CC1 | ON1CC[C](S)CC1 + [H] | 4.056 |
| isopropyl | CC(C)C1CCN(O)CC1 | CC(C)[C]1CCN(O)CC1 + [H] | 4.227 |
| ethyl | CCC1CCN(O)CC1 | CC[C]1CCN(O)CC1 + [H] | 4.238 |